Calculated positions (bohr), relaxed molecules. Atoms in no particular order

Positions:
H1 1.609 -1.964 -2.554
H2 -1.748 0.662 -3.851
H3 -0.690 -1.789 2.718
H4 2.853 4.327 1.309
C5 1.883 2.614 0.746
Br6 -1.970 -4.881 -2.091
H7 4.624 -0.314 1.028
H8 3.149 0.422 3.886
C9 -1.520 0.527 -1.804
H10 1.802 -3.797 1.844
C11 2.798 0.176 1.869
C12 -0.023 2.772 -0.898
N13 -4.038 0.675 -0.715
H14 -3.947 0.658 1.196
H15 -0.627 4.594 -1.604
C16 0.925 -1.980 1.447
H17 -5.090 -0.826 -1.261
C18 0.012 -1.874 -1.259

Bonds of each atom but hydrogen, with their lengths:
C5: H4 2.047, C11 2.836, C12 2.522
Br6: C18 3.696
C9: H2 2.064, C12 2.846, N13 2.747, C18 2.900
C11: C5 2.836, H7 2.069, H8 2.062, C16 2.887
C12: C5 2.522, C9 2.846, H15 2.045
N13: C9 2.747, H14 1.913, H17 1.913
C16: H3 2.064, H10 2.056, C11 2.887, C18 2.858
C18: H1 2.058, Br6 3.696, C9 2.900, C16 2.858

Double bond: C5=C12

SMILES: N[C@H]1C=CCC[C@H]1Br

Atoms in the order of the SMILES: N13, C9, C12, C5, C11, C16, C18, Br6

Positions:
H1 -0.670 0.125 -4.321
C2 -3.450 0.018 4.746
C3 4.651 3.701 -3.984
H4 0.843 4.398 -3.306
H5 -0.498 2.011 6.673
C6 1.987 3.154 -4.485
H7 4.860 -1.207 -5.354
C8 0.720 0.769 3.016
H9 -4.981 1.926 7.989
N10 6.763 4.064 -3.558
C11 -1.026 1.019 4.963
H12 3.791 0.078 -0.699
C13 2.485 -3.251 -2.665
C14 1.982 -0.705 -1.311
H15 2.200 -2.566 -6.897
C16 1.339 0.404 -3.941
H17 2.594 1.564 3.228
H18 1.589 3.624 -6.451
C19 -4.075 -1.236 2.514
H20 4.037 -4.400 -1.958
H21 -7.247 0.300 6.165
C22 2.886 -1.754 -5.137
C23 -5.318 0.232 6.875
H24 -5.175 -1.390 8.140
H25 -2.879 -2.473 -1.140
H26 0.774 -4.396 -2.747
C27 -2.332 -1.488 0.567
H28 -5.951 -2.024 2.296
C29 0.101 -0.490 0.787

Bonds of each atom but hydrogen, with their lengths:
C2: C11 2.632, C19 2.635, C23 2.840
C3: C6 2.765, N10 2.185
C6: C3 2.765, H4 2.061, C16 2.877, H18 2.060
C8: C11 2.627, H17 2.047, C29 2.634
N10: C3 2.185
C11: C2 2.632, H5 2.046, C8 2.627
C13: C14 2.927, H20 2.056, C22 2.918, H26 2.060
C14: H12 2.064, C13 2.927, C16 2.926, C29 2.826
C16: H1 2.064, C6 2.877, C14 2.926, C22 2.912
C19: C2 2.635, C27 2.625, H28 2.046
C22: H7 2.060, C13 2.918, H15 2.056, C16 2.912
C23: C2 2.840, H9 2.055, H21 2.057, H24 2.062
C27: C19 2.625, H25 2.045, C29 2.639
C29: C8 2.634, C14 2.826, C27 2.639

Triple bond: C3#N10
Aromatic bonds: C2:C11, C2:C19, C8:C11, C8:C29, C19:C27, C27:C29

SMILES: Cc1ccc([C@H]2CC[C@@H]2CC#N)cc1

Atoms in the order of the SMILES: C23, C2, C19, C27, C29, C14, C13, C22, C16, C6, C3, N10, C8, C11

Positions:
H1 2.172 -2.207 2.628
H2 -0.457 2.373 2.873
C3 -0.385 0.396 2.311
H4 0.394 0.847 -6.000
O5 1.869 -0.587 3.384
O6 -0.603 -0.416 -5.156
C7 -0.467 0.186 -0.444
H8 -2.043 -0.541 3.107
C9 -0.482 -0.053 -2.706

Bonds of each atom but hydrogen, with their lengths:
C3: H2 2.057, O5 2.683, C7 2.764, H8 2.064
O5: H1 1.813, C3 2.683
O6: H4 1.817, C9 2.480
C7: C3 2.764, C9 2.275
C9: O6 2.480, C7 2.275

Triple bond: C7#C9

SMILES: OC#CCO

Atoms in the order of the SMILES: O6, C9, C7, C3, O5